A relaxed molecule, calculated positions (Å). Atoms in the order of the SMILES, hydrogens last

atom x y z
C1 -1.054 0.742 1.885
Si2 -1.654 0.472 0.139
C3 -3.285 1.326 -0.103
C4 -1.833 -1.346 -0.245
N5 -0.545 1.219 -0.997
C6 0.683 0.977 -1.209
C7 1.516 -0.024 -0.531
C8 2.809 -0.186 -0.836
C9 3.622 -1.203 -0.137
O10 3.227 -1.942 0.728
O11 4.891 -1.211 -0.589
H12 -0.134 0.196 2.098
H13 -1.809 0.412 2.601
H14 -0.865 1.801 2.067
H15 -3.192 2.396 0.087
H16 -4.045 0.926 0.568
H17 -3.637 1.203 -1.128
H18 -0.919 -1.905 -0.043
H19 -2.629 -1.784 0.359
H20 -2.092 -1.495 -1.294
H21 1.216 1.558 -1.971
H22 1.077 -0.648 0.237
H23 3.295 0.411 -1.595
H24 5.354 -1.895 -0.089

Bonds of each atom but hydrogen, with their lengths:
C1: Si2 1.866, H12 1.091, H13 1.092, H14 1.091
Si2: C1 1.866, C3 1.857, C4 1.867, N5 1.755
C3: Si2 1.857, H15 1.091, H16 1.090, H17 1.091
C4: Si2 1.867, H18 1.090, H19 1.091, H20 1.091
N5: Si2 1.755, C6 1.269
C6: N5 1.269, C7 1.468, H21 1.096
C7: C6 1.468, C8 1.338, H22 1.083
C8: C7 1.338, C9 1.478, H23 1.081
C9: C8 1.478, O10 1.204, O11 1.347
O10: C9 1.204
O11: C9 1.347, H24 0.966

Double bonds: N5=C6, C7=C8, C9=O10

SMILES: C[Si](C)(C)/N=C\C=C\C(=O)O